Computed conformers of CCc1noc(Cl)c1C(C)=O (gas phase, atoms numbered as in the SMILES, hydrogens last, ±0.1 kcal/mol)

conformer: shape | ΔE (kcal/mol)
1: C1-C2-C3-N4 -104°; C6-C8-C9-C10 1° | 0.00
2: C1-C2-C3-N4 0°; C6-C8-C9-C10 0° | 0.42
3: C1-C2-C3-N4 -100°; C6-C8-C9-C10 -162° | 3.09
4: C1-C2-C3-N4 1°; C6-C8-C9-C10 -171° | 3.15